Calculated positions (Å), relaxed molecules. Atoms in the order of the SMILES, hydrogens last

CS(=O)(=O)COCc1ccc(F)cc1

Bonds of each atom but hydrogen, with their lengths:
C1: S2 1.765, H15 1.085, H16 1.086, H17 1.087
S2: C1 1.765, O3 1.437, O4 1.434, C5 1.797
O3: S2 1.437
O4: S2 1.434
C5: S2 1.797, O6 1.391, H18 1.089, H19 1.094
O6: C5 1.391, C7 1.443
C7: O6 1.443, C8 1.500, H20 1.088, H21 1.087
C8: C7 1.500, C9 1.393, C14 1.396
C9: C8 1.393, C10 1.392, H22 1.082
C10: C9 1.392, C11 1.381, H23 1.080
C11: C10 1.381, F12 1.341, C13 1.385
F12: C11 1.341
C13: C11 1.385, C14 1.388, H24 1.079
C14: C8 1.396, C13 1.388, H25 1.083

Double bonds: S2=O3, S2=O4
Aromatic bonds: C8:C9, C8:C14, C9:C10, C10:C11, C11:C13, C13:C14

| atom | x (Å) | y (Å) | z (Å) |
| --- | --- | --- | --- |
| C1 | 3.265 | -0.394 | 2.091 |
| S2 | 1.525 | -0.118 | 2.200 |
| O3 | 1.282 | 1.273 | 1.933 |
| O4 | 1.027 | -0.716 | 3.404 |
| C5 | 0.869 | -1.078 | 0.830 |
| O6 | 1.419 | -0.738 | -0.402 |
| C7 | 0.895 | 0.458 | -1.016 |
| C8 | -0.595 | 0.419 | -1.182 |
| C9 | -1.416 | 1.200 | -0.371 |
| C10 | -2.801 | 1.151 | -0.504 |
| C11 | -3.340 | 0.308 | -1.456 |
| F12 | -4.673 | 0.255 | -1.595 |
| C13 | -2.556 | -0.486 | -2.277 |
| C14 | -1.177 | -0.423 | -2.131 |
| H15 | 3.471 | -1.441 | 2.288 |
| H16 | 3.714 | 0.238 | 2.852 |
| H17 | 3.602 | -0.101 | 1.100 |
| H18 | 1.112 | -2.119 | 1.037 |
| H19 | -0.214 | -0.934 | 0.891 |
| H20 | 1.188 | 1.329 | -0.434 |
| H21 | 1.393 | 0.485 | -1.982 |
| H22 | -0.968 | 1.840 | 0.378 |
| H23 | -3.454 | 1.748 | 0.116 |
| H24 | -3.024 | -1.126 | -3.009 |
| H25 | -0.543 | -1.034 | -2.761 |

C=CO[C@@H](/C=C/[C@@H]1CO1)S(C)(=O)=O

Bonds of each atom but hydrogen, with their lengths:
C1: C2 1.326, H14 1.077, H15 1.079
C2: C1 1.326, O3 1.376, H16 1.079
O3: C2 1.376, C4 1.398
C4: O3 1.398, C5 1.491, S10 1.821, H17 1.096
C5: C4 1.491, C6 1.331, H18 1.082
C6: C5 1.331, C7 1.479, H19 1.083
C7: C6 1.479, C8 1.469, O9 1.424, H20 1.085
C8: C7 1.469, O9 1.428, H21 1.081, H22 1.083
O9: C7 1.424, C8 1.428
S10: C4 1.821, C11 1.763, O12 1.434, O13 1.434
C11: S10 1.763, H23 1.087, H24 1.085, H25 1.088
O12: S10 1.434
O13: S10 1.434

Double bonds: C1=C2, C5=C6, S10=O12, S10=O13

| atom | x (Å) | y (Å) | z (Å) |
| --- | --- | --- | --- |
| C1 | -3.503 | -0.522 | 1.357 |
| C2 | -2.429 | 0.255 | 1.323 |
| O3 | -1.360 | -0.066 | 0.519 |
| C4 | -0.243 | 0.770 | 0.601 |
| C5 | 0.998 | 0.047 | 0.199 |
| C6 | 1.017 | -1.241 | -0.137 |
| C7 | 2.260 | -1.946 | -0.517 |
| C8 | 3.329 | -2.191 | 0.460 |
| O9 | 3.456 | -1.174 | -0.535 |
| S10 | -0.489 | 2.243 | -0.441 |
| C11 | -0.726 | 1.572 | -2.054 |
| O12 | -1.716 | 2.855 | -0.021 |
| O13 | 0.736 | 2.988 | -0.409 |
| H14 | -4.327 | -0.250 | 1.995 |
| H15 | -3.574 | -1.415 | 0.755 |
| H16 | -2.328 | 1.168 | 1.890 |
| H17 | -0.134 | 1.212 | 1.598 |
| H18 | 1.906 | 0.635 | 0.180 |
| H19 | 0.103 | -1.822 | -0.133 |
| H20 | 2.173 | -2.644 | -1.343 |
| H21 | 3.987 | -3.040 | 0.334 |
| H22 | 3.193 | -1.823 | 1.469 |
| H23 | -1.575 | 0.894 | -2.025 |
| H24 | 0.183 | 1.070 | -2.369 |
| H25 | -0.939 | 2.426 | -2.693 |

C=CCC[C@@H](O)CCO

Bonds of each atom but hydrogen, with their lengths:
C1: C2 1.332, H10 1.080, H11 1.081
C2: C1 1.332, C3 1.500, H12 1.085
C3: C2 1.500, C4 1.521, H13 1.095, H14 1.096
C4: C3 1.521, C5 1.519, H15 1.093, H16 1.093
C5: C4 1.519, O6 1.434, C7 1.516, H17 1.097
O6: C5 1.434, H18 0.958
C7: C5 1.516, C8 1.521, H19 1.092, H20 1.093
C8: C7 1.521, O9 1.414, H21 1.098, H22 1.088
O9: C8 1.414, H23 0.962

Double bond: C1=C2

| atom | x (Å) | y (Å) | z (Å) |
| --- | --- | --- | --- |
| C1 | 2.730 | -2.229 | 0.964 |
| C2 | 2.822 | -1.445 | -0.109 |
| C3 | 1.773 | -0.487 | -0.591 |
| C4 | 0.526 | -0.404 | 0.276 |
| C5 | -0.480 | 0.621 | -0.219 |
| O6 | -0.987 | 0.271 | -1.514 |
| C7 | -1.675 | 0.738 | 0.707 |
| C8 | -2.708 | 1.755 | 0.245 |
| O9 | -3.487 | 1.300 | -0.844 |
| H10 | 1.855 | -2.237 | 1.597 |
| H11 | 3.539 | -2.892 | 1.235 |
| H12 | 3.726 | -1.486 | -0.707 |
| H13 | 1.502 | -0.778 | -1.611 |
| H14 | 2.224 | 0.508 | -0.674 |
| H15 | 0.033 | -1.378 | 0.321 |
| H16 | 0.813 | -0.136 | 1.296 |
| H17 | 0.007 | 1.602 | -0.287 |
| H18 | -0.266 | 0.294 | -2.144 |
| H19 | -1.306 | 1.027 | 1.693 |
| H20 | -2.156 | -0.239 | 0.804 |
| H21 | -2.205 | 2.698 | -0.005 |
| H22 | -3.408 | 1.962 | 1.052 |
| H23 | -2.868 | 0.936 | -1.484 |

C[S@@](=O)/C=C/C=C/C=C\C(F)F

Bonds of each atom but hydrogen, with their lengths:
C1: S2 1.800, H13 1.087, H14 1.090, H15 1.087
S2: C1 1.800, O3 1.479, C4 1.772
O3: S2 1.479
C4: S2 1.772, C5 1.339, H16 1.083
C5: C4 1.339, C6 1.446, H17 1.085
C6: C5 1.446, C7 1.347, H18 1.086
C7: C6 1.347, C8 1.449, H19 1.083
C8: C7 1.449, C9 1.341, H20 1.085
C9: C8 1.341, C10 1.486, H21 1.082
C10: C9 1.486, F11 1.362, F12 1.363, H22 1.086
F11: C10 1.362
F12: C10 1.363

Double bonds: S2=O3, C4=C5, C6=C7, C8=C9

| atom | x (Å) | y (Å) | z (Å) |
| --- | --- | --- | --- |
| C1 | -1.588 | -2.302 | -3.730 |
| S2 | -0.205 | -2.800 | -2.691 |
| O3 | 0.977 | -2.040 | -3.151 |
| C4 | -0.792 | -2.016 | -1.214 |
| C5 | -0.055 | -1.051 | -0.650 |
| C6 | -0.413 | -0.386 | 0.583 |
| C7 | 0.320 | 0.608 | 1.120 |
| C8 | -0.063 | 1.269 | 2.351 |
| C9 | 0.580 | 2.274 | 2.963 |
| C10 | 1.835 | 2.908 | 2.483 |
| F11 | 2.797 | 2.802 | 3.441 |
| F12 | 1.631 | 4.241 | 2.288 |
| H13 | -1.619 | -1.216 | -3.760 |
| H14 | -2.511 | -2.714 | -3.323 |
| H15 | -1.400 | -2.712 | -4.719 |
| H16 | -1.706 | -2.410 | -0.786 |
| H17 | 0.857 | -0.754 | -1.158 |
| H18 | -1.321 | -0.708 | 1.085 |
| H19 | 1.221 | 0.920 | 0.607 |
| H20 | -0.972 | 0.900 | 2.815 |
| H21 | 0.193 | 2.691 | 3.883 |
| H22 | 2.238 | 2.496 | 1.562 |

C#CC[C@H]1C=C[C@@H](C(C)=O)C=C1

Bonds of each atom but hydrogen, with their lengths:
C1: C2 1.205, H13 1.061
C2: C1 1.205, C3 1.461
C3: C2 1.461, C4 1.545, H14 1.090, H15 1.091
C4: C3 1.545, C5 1.498, C12 1.499, H16 1.095
C5: C4 1.498, C6 1.334, H17 1.082
C6: C5 1.334, C7 1.500, H18 1.084
C7: C6 1.500, C8 1.535, C11 1.503, H19 1.093
C8: C7 1.535, C9 1.506, O10 1.210
C9: C8 1.506, H20 1.085, H21 1.090, H22 1.090
O10: C8 1.210
C11: C7 1.503, C12 1.332, H23 1.084
C12: C4 1.499, C11 1.332, H24 1.084

Double bonds: C5=C6, C8=O10, C11=C12
Triple bond: C1#C2

| atom | x (Å) | y (Å) | z (Å) |
| --- | --- | --- | --- |
| C1 | 2.680 | -3.255 | -0.414 |
| C2 | 1.587 | -2.749 | -0.388 |
| C3 | 0.272 | -2.116 | -0.314 |
| C4 | 0.137 | -1.173 | 0.902 |
| C5 | 1.127 | -0.052 | 0.826 |
| C6 | 0.787 | 1.236 | 0.763 |
| C7 | -0.630 | 1.729 | 0.769 |
| C8 | -0.966 | 2.496 | -0.517 |
| C9 | -0.686 | 1.803 | -1.824 |
| O10 | -1.450 | 3.604 | -0.464 |
| C11 | -1.617 | 0.610 | 0.948 |
| C12 | -1.273 | -0.676 | 1.006 |
| H13 | 3.638 | -3.710 | -0.449 |
| H14 | 0.086 | -1.548 | -1.226 |
| H15 | -0.495 | -2.890 | -0.253 |
| H16 | 0.363 | -1.777 | 1.787 |
| H17 | 2.173 | -0.330 | 0.816 |
| H18 | 1.563 | 1.990 | 0.705 |
| H19 | -0.766 | 2.462 | 1.568 |
| H20 | -1.094 | 2.389 | -2.641 |
| H21 | 0.390 | 1.684 | -1.952 |
| H22 | -1.120 | 0.803 | -1.818 |
| H23 | -2.660 | 0.894 | 1.030 |
| H24 | -2.045 | -1.425 | 1.139 |

C[S@@](=O)/C=C\c1ccncc1

Bonds of each atom but hydrogen, with their lengths:
C1: S2 1.793, H12 1.089, H13 1.089, H14 1.087
S2: C1 1.793, O3 1.485, C4 1.782
O3: S2 1.485
C4: S2 1.782, C5 1.339, H15 1.083
C5: C4 1.339, C6 1.470, H16 1.085
C6: C5 1.470, C7 1.395, C11 1.395
C7: C6 1.395, C8 1.387, H17 1.082
C8: C7 1.387, N9 1.336, H18 1.082
N9: C8 1.336, C10 1.334
C10: N9 1.334, C11 1.391, H19 1.082
C11: C6 1.395, C10 1.391, H20 1.081

Double bonds: S2=O3, C4=C5
Aromatic bonds: C6:C7, C6:C11, C7:C8, C8:N9, N9:C10, C10:C11

| atom | x (Å) | y (Å) | z (Å) |
| --- | --- | --- | --- |
| C1 | -1.992 | -2.289 | -1.885 |
| S2 | -1.347 | -1.461 | -0.431 |
| O3 | -1.339 | -2.469 | 0.659 |
| C4 | 0.316 | -1.315 | -1.054 |
| C5 | 1.154 | -0.347 | -0.662 |
| C6 | 0.893 | 0.709 | 0.327 |
| C7 | 1.417 | 1.986 | 0.122 |
| C8 | 1.163 | 2.980 | 1.056 |
| N9 | 0.452 | 2.786 | 2.170 |
| C10 | -0.024 | 1.556 | 2.372 |
| C11 | 0.165 | 0.491 | 1.497 |
| H12 | -1.908 | -1.623 | -2.743 |
| H13 | -1.436 | -3.212 | -2.041 |
| H14 | -3.037 | -2.510 | -1.681 |
| H15 | 0.636 | -2.068 | -1.764 |
| H16 | 2.135 | -0.322 | -1.124 |
| H17 | 2.005 | 2.206 | -0.759 |
| H18 | 1.551 | 3.979 | 0.906 |
| H19 | -0.586 | 1.408 | 3.285 |
| H20 | -0.221 | -0.487 | 1.746 |